Computed reaction energies (gas phase, 298.15 K, ±3 kJ/mol)

reaction: reaction enthalpy (kJ/mol) | Gibbs energy of reaction (kJ/mol)
- CCC(=O)OCCN + CO = NCCOC(=O)CCO + C: -30.9 | -19.5
- C=CC(=O)OCCN + O = NCCOC(=O)CCO: -44.0 | 3.7
- NCCO + O=C(O)CCO = NCCOC(=O)CCO + O: -11.2 | -6.5
- NCCOC(=O)CC(O)Cl + Cl = NCCOC(=O)CCO + ClCl: 144.8 | 134.9
- Fc1[nH]nc(C(F)(F)F)c1Cl + Cl = Fc1cc(C(F)(F)F)n[nH]1 + ClCl: 93.1 | 90.9
- O=[N+]([O-])c1c(C(F)(F)F)n[nH]c1F + O = Fc1cc(C(F)(F)F)n[nH]1 + O[N+](=O)[O-]: 79.7 | 72.6